Distorted molecules, calculated positions (Å) and forces (kcal/mol/Å, ±0.2). Atoms in the order of the SMILES, hydrogens last

**OCBF**

Energy above the relaxed shape: 74.6 kcal/mol

atom x y z Fx Fy Fz
O1 0.283 -0.852 -1.384 -68.6 65.3 -11.5
C2 -0.337 0.227 -0.571 53.8 39.3 42.4
B3 0.118 0.248 1.158 114.1 -292.3 -376.9
F4 0.825 -0.793 1.440 21.0 -20.9 24.7
H5 0.820 -1.357 -0.841 32.9 -31.2 41.4
H6 -1.448 0.241 -0.439 15.5 -9.3 -25.5
H7 0.047 1.262 -1.036 -27.8 -49.9 20.7
H8 -0.176 0.849 1.710 -140.9 298.9 284.7

**N#Cc1ccc([C@H]2CC[C@@H]([N+](=O)[O-])C2)cc1**

Energy above the relaxed shape: 74.2 kcal/mol

atom x y z Fx Fy Fz
N1 -2.188 -5.783 -0.120 -39.2 -83.7 1.3
C2 -1.692 -4.773 -0.080 50.7 134.3 -9.1
C3 -1.023 -3.376 -0.193 -229.9 -95.3 91.0
C4 0.119 -3.405 -0.638 302.6 67.0 -101.1
C5 0.882 -2.074 -0.670 -81.3 1.7 8.5
C6 0.175 -0.865 -0.262 36.1 -89.3 -3.0
C7 0.890 0.429 -0.324 -31.4 -4.3 7.3
C8 0.190 1.406 -1.302 -34.4 12.8 147.3
C9 0.724 2.675 -0.749 36.8 110.1 -21.7
C10 0.867 2.690 0.788 -111.0 -114.5 -39.0
N11 -0.555 3.069 1.313 12.2 21.2 30.5
O12 -1.476 2.237 1.402 29.1 26.9 -12.7
O13 -0.607 4.244 1.712 -12.1 -26.1 -12.2
C14 0.973 1.130 1.050 68.1 29.9 7.8
C15 -1.110 -1.031 0.298 39.7 -97.9 -42.1
C16 -1.725 -2.290 0.324 104.8 55.8 -35.5
H17 0.751 -4.268 -1.024 -33.8 22.6 16.6
H18 1.854 -1.943 -1.122 3.0 -9.8 1.7
H19 1.882 0.228 -0.636 22.9 -0.7 -13.5
H20 0.381 1.282 -2.261 19.0 -16.9 -99.3
H21 -0.897 1.424 -1.067 12.4 -10.4 -11.9
H22 0.116 3.627 -1.047 28.1 -36.1 4.8
H23 1.797 2.830 -1.111 -29.9 -0.6 3.8
H24 1.555 3.269 1.275 33.0 39.4 19.5
H25 0.332 0.747 1.804 -23.6 -1.3 6.9
H26 1.990 1.021 1.542 -19.6 -6.9 -20.5
H27 -1.578 -0.230 0.627 -54.5 83.6 37.3
H28 -2.653 -2.401 0.625 -97.6 -11.7 37.3

**C#CCc1cccc(CC2CC2)c1**

Energy above the relaxed shape: 177.2 kcal/mol

atom x y z Fx Fy Fz
C1 2.757 4.561 -0.224 204.7 144.9 41.0
C2 1.839 3.919 -0.414 -95.2 -53.3 -28.6
C3 0.682 3.254 -0.681 -136.1 -57.1 -30.9
C4 0.873 1.688 -0.718 -77.0 8.9 3.7
C5 2.049 1.035 -0.825 90.3 -26.6 48.8
C6 2.196 -0.427 -0.543 120.5 175.8 -62.3
C7 1.118 -1.067 -0.614 104.3 -305.4 -6.4
C8 0.004 -0.570 -0.544 -370.9 110.4 -8.2
C9 -1.489 -1.398 -0.522 -18.9 12.2 -70.3
C10 -2.078 -1.555 0.774 40.3 -101.8 95.2
C11 -2.751 -3.072 1.355 101.8 12.3 -185.9
C12 -1.283 -2.600 1.574 -63.4 -24.6 96.8
C13 -0.285 0.827 -0.641 40.6 9.7 13.2
H14 3.639 5.248 -0.066 -39.5 -34.4 -5.8
H15 0.063 3.575 -1.640 44.1 -11.2 30.1
H16 -0.171 3.575 0.059 39.7 -24.2 -15.6
H17 3.000 1.633 -0.815 -23.1 -13.9 -6.7
H18 3.077 -0.892 -0.879 32.3 -5.2 10.7
H19 1.381 -2.397 -0.743 -35.2 87.5 13.4
H20 -1.340 -2.472 -0.894 -3.5 38.0 -3.5
H21 -2.516 -0.875 -1.049 81.9 -21.6 -1.3
H22 -2.064 -0.822 1.519 -26.7 43.9 5.8
H23 -3.440 -2.823 2.012 -73.7 11.1 69.4
H24 -3.011 -3.750 0.322 14.0 44.2 78.4
H25 -1.238 -2.500 2.768 11.1 7.7 -63.3
H26 -0.505 -3.224 1.229 16.0 -7.4 -17.7
H27 -1.303 1.288 -0.598 21.7 -20.0 -0.2

**CP(C)c1cccnc1-c1ccco1**

Energy above the relaxed shape: 166.2 kcal/mol

atom x y z Fx Fy Fz
C1 2.344 2.314 0.049 -200.6 -0.8 87.5
P2 1.253 1.151 -0.757 21.3 14.7 -72.5
C3 2.289 -0.234 -0.526 -262.5 -123.2 185.4
C4 0.000 0.879 0.362 -140.5 -6.8 94.6
C5 -0.424 1.864 1.338 91.9 -60.5 -87.0
C6 -1.337 1.498 2.266 113.8 324.1 107.6
C7 -1.996 0.502 2.309 -273.5 -281.5 3.4
N8 -2.110 -0.442 1.209 60.7 59.7 36.2
C9 -1.107 -0.223 0.361 39.4 6.6 -41.3
C10 -1.100 -1.183 -0.747 -7.6 -41.0 40.9
C11 -1.648 -2.510 -0.651 41.1 63.2 -58.7
C12 -1.319 -2.981 -1.993 17.5 45.7 4.6
C13 -0.600 -1.963 -2.735 -94.3 -61.5 185.0
O14 -0.381 -0.902 -1.885 -37.9 -24.0 -7.4
H15 2.496 2.140 1.065 8.0 -8.7 39.9
H16 1.796 3.216 -0.086 -3.0 28.0 6.9
H17 3.121 2.403 -0.421 196.2 16.1 -118.1
H18 1.743 -1.328 -0.922 26.5 71.1 28.8
H19 2.411 -0.408 0.645 5.2 5.4 -56.5
H20 3.039 -0.292 -0.993 252.8 0.1 -145.2
H21 0.287 2.650 1.370 -6.1 28.2 16.3
H22 -1.496 2.447 3.176 7.5 -71.4 -59.0
H23 -2.991 0.339 3.009 71.8 10.6 -30.5
H24 -2.162 -2.967 0.224 12.6 13.4 -26.6
H25 -1.583 -3.965 -2.286 0.4 -11.8 -18.6
H26 -0.228 -2.126 -3.611 59.2 4.3 -115.5